Electron affinities of radicals (computed, isolated molecules, 298.15 K, ±2 kJ/mol):

radical	anion	electron affinity (kJ/mol)
CC(C)c1cccc(CCC[O])c1	CC(C)c1cccc(CCC[O-])c1	207.4
CC(C)c1cccc(C[S])c1	CC(C)c1cccc(C[S-])c1	214.1